Distorted molecules: calculated positions (bohr) and forces (hartree/bohr, ±0.00018); atoms in the order of the SMILES, hydrogens last

COC/C=N/OC(=O)CCOC

Energy above the relaxed shape: 0.0351 hartree

atom x y z Fx Fy Fz
C1 5.437 0.133 5.500 -0.0291 0.0226 0.0520
O2 6.551 2.325 4.444 -0.0062 -0.0081 0.0081
C3 4.727 4.145 3.762 -0.0006 0.0019 -0.0019
C4 3.351 3.376 1.412 0.0009 0.0002 0.0002
N5 0.977 3.028 1.542 -0.0011 -0.0002 -0.0001
O6 0.057 2.389 -0.895 0.0002 0.0000 0.0002
C7 -2.265 1.257 -0.800 0.0003 0.0002 0.0006
O8 -3.320 0.636 1.094 0.0000 0.0000 -0.0001
C9 -3.279 0.956 -3.445 -0.0008 0.0002 -0.0006
C10 -4.593 -1.561 -3.738 0.0005 0.0003 -0.0001
O11 -2.723 -3.454 -3.642 -0.0003 -0.0005 0.0001
C12 -3.801 -5.891 -3.653 -0.0002 0.0006 -0.0002
H13 6.970 -1.154 5.947 -0.0016 0.0019 0.0053
H14 4.090 0.741 7.741 0.0410 -0.0199 -0.0697
H15 4.140 -0.780 4.178 -0.0039 0.0029 0.0054
H16 3.360 4.454 5.278 0.0003 -0.0008 0.0009
H17 5.758 5.894 3.418 0.0001 -0.0005 -0.0001
H18 4.398 3.078 -0.329 0.0001 0.0000 -0.0002
H19 -1.764 1.150 -4.820 0.0001 -0.0001 0.0001
H20 -4.628 2.487 -3.751 0.0004 -0.0003 0.0001
H21 -5.958 -1.819 -2.207 -0.0003 -0.0001 0.0002
H22 -5.602 -1.639 -5.543 0.0000 0.0001 -0.0002
H23 -2.261 -7.244 -3.591 0.0002 -0.0001 0.0000
H24 -5.023 -6.167 -2.010 0.0001 0.0000 0.0001
H25 -4.914 -6.203 -5.368 0.0002 -0.0001 0.0002

C#CC(N)=O

Energy above the relaxed shape: 0.0123 hartree

atom x y z Fx Fy Fz
C1 -3.368 2.070 -0.469 0.0552 -0.0189 -0.0037
C2 -1.260 1.055 -0.654 -0.0573 0.0296 0.0066
C3 1.127 -0.244 -0.861 0.0441 -0.0366 -0.0449
N4 1.899 -1.551 1.289 -0.0217 0.0340 -0.0501
O5 2.324 -0.419 -2.939 -0.0345 0.0117 0.0622
H6 -5.030 3.216 -0.320 0.0028 -0.0062 -0.0010
H7 0.831 -1.254 2.791 0.0038 -0.0066 0.0196
H8 3.554 -2.413 1.091 0.0076 -0.0070 0.0113

C=C[C@@H](C)OC(=O)CCC(=O)O

Energy above the relaxed shape: 0.0145 hartree

atom x y z Fx Fy Fz
C1 -3.236 -0.971 7.078 0.0023 -0.0018 -0.0030
C2 -1.355 -1.518 5.497 0.0101 -0.0010 -0.0048
C3 -0.456 0.192 3.458 -0.0363 0.0348 -0.0264
C4 2.140 1.279 3.781 0.0263 -0.0554 -0.0010
O5 -0.558 -1.245 1.046 0.0071 -0.0027 0.0270
C6 -0.777 0.064 -1.074 -0.0122 0.0169 0.0106
O7 -1.031 2.339 -1.183 0.0046 -0.0062 -0.0014
C8 -0.916 -1.667 -3.258 0.0035 -0.0295 -0.0235
C9 -0.424 -0.323 -5.710 0.0005 0.0342 0.0065
C10 2.167 0.817 -5.827 0.0380 -0.0311 0.0170
O11 3.853 0.242 -4.313 -0.0285 0.0223 -0.0289
O12 2.570 2.247 -7.917 0.0143 0.0034 0.0189
H13 -3.712 -2.251 8.609 -0.0014 0.0041 -0.0027
H14 -4.309 0.764 6.825 0.0013 -0.0039 0.0033
H15 -0.220 -3.217 5.620 -0.0037 -0.0037 0.0063
H16 -1.818 1.839 3.197 0.0137 -0.0216 0.0045
H17 2.311 2.294 5.502 -0.0009 0.0132 0.0130
H18 3.502 -0.398 3.929 -0.0148 0.0228 -0.0015
H19 2.712 2.338 2.159 0.0006 0.0106 -0.0072
H20 -2.806 -2.568 -3.364 0.0093 0.0065 0.0056
H21 0.472 -3.216 -3.057 -0.0078 0.0078 0.0042
H22 -1.664 1.294 -5.899 -0.0086 0.0025 0.0000
H23 -0.719 -1.415 -7.366 -0.0011 -0.0154 -0.0131
H24 4.317 2.870 -7.736 -0.0162 -0.0066 -0.0036

C#C/C(C[C@@H]1CO1)=N/C

Energy above the relaxed shape: 0.1328 hartree

atom x y z Fx Fy Fz
C1 2.156 -4.941 -3.890 -0.1810 0.2371 0.2241
C2 0.821 -3.655 -2.322 0.0422 -0.0655 -0.0727
C3 -0.845 -2.218 -0.613 0.1673 0.0250 0.0170
C4 0.998 -0.239 1.106 -0.0137 -0.1449 0.0380
C5 1.642 1.683 -0.526 0.0727 0.1193 0.0057
C6 2.413 4.219 0.906 0.0047 0.0259 -0.0255
O7 0.144 3.907 -0.648 -0.0029 -0.0061 0.0149
N8 -3.091 -2.337 -0.540 -0.1278 0.0188 0.0182
C9 -4.411 -0.407 1.231 -0.0287 -0.0480 -0.0166
H10 2.880 -6.108 -4.815 0.1155 -0.1731 -0.1437
H11 2.761 -1.440 1.996 -0.0353 0.0266 -0.0381
H12 0.024 -0.027 2.871 -0.0110 0.0254 0.0014
H13 2.906 1.333 -2.130 -0.0138 -0.0032 0.0013
H14 3.662 5.809 -0.051 -0.0200 -0.0427 0.0206
H15 2.236 4.560 3.072 -0.0058 -0.0154 -0.0421
H16 -3.674 1.462 0.865 0.0002 0.0033 0.0034
H17 -4.125 -1.094 3.218 -0.0041 0.0120 -0.0180
H18 -6.549 -0.546 0.718 0.0414 0.0055 0.0123

O=C1N[C@@H]([N+](=O)[O-])[C@@H]1[N+](=O)[O-]

Energy above the relaxed shape: 0.0119 hartree

atom x y z Fx Fy Fz
O1 4.889 -1.024 -0.904 -0.0050 0.0035 -0.0008
C2 2.742 -0.818 -0.275 -0.0010 -0.0246 0.0190
N3 1.182 -2.285 1.371 -0.0215 0.1283 -0.0940
C4 -1.044 -0.675 0.811 0.0112 -0.0187 0.0122
N5 -2.034 0.709 3.099 0.0017 -0.0020 0.0005
O6 -1.277 0.050 5.166 -0.0009 0.0006 -0.0001
O7 -3.570 2.360 2.647 -0.0008 0.0015 -0.0007
C8 0.537 1.035 -0.913 0.0028 -0.0130 0.0097
N9 -0.168 0.969 -3.627 0.0005 -0.0012 -0.0008
O10 -1.199 -0.948 -4.392 -0.0002 0.0003 -0.0001
O11 0.418 2.802 -4.884 -0.0002 -0.0002 0.0010
H12 1.438 -3.684 2.389 0.0128 -0.0739 0.0543
H13 -2.658 -1.600 -0.052 0.0001 0.0003 -0.0004
H14 0.768 2.988 -0.342 0.0005 -0.0008 0.0004

N#Cc1ccc(/C=C\C=C\Cl)cc1

Energy above the relaxed shape: 0.0088 hartree

atom x y z Fx Fy Fz
N1 -5.201 -6.741 -5.372 -0.0013 0.0004 -0.0014
C2 -3.969 -5.146 -4.518 -0.0012 -0.0043 0.0003
C3 -2.396 -3.268 -3.404 0.0299 0.0058 -0.0020
C4 -3.361 -1.572 -1.604 0.0082 -0.0134 -0.0261
C5 -1.762 0.241 -0.640 -0.0101 0.0177 0.0135
C6 0.788 0.371 -1.349 -0.0108 0.0138 0.0266
C7 2.494 2.274 -0.293 0.0019 0.0195 0.0219
C8 2.562 3.206 2.136 -0.0207 -0.0331 -0.0217
C9 1.085 2.234 4.267 0.0053 0.0051 0.0004
C10 1.202 3.292 6.583 0.0087 0.0070 -0.0258
Cl11 -0.448 2.168 9.069 -0.0058 -0.0036 0.0118
C12 1.719 -1.358 -3.044 0.0241 0.0056 -0.0109
C13 0.233 -3.126 -4.126 -0.0536 -0.0155 0.0099
H14 -5.356 -1.627 -1.250 -0.0039 0.0016 0.0075
H15 -2.643 1.660 0.615 0.0132 -0.0079 -0.0075
H16 3.815 3.114 -1.626 -0.0002 -0.0029 0.0021
H17 3.898 4.633 2.508 0.0133 0.0160 0.0057
H18 -0.085 0.577 3.988 0.0013 0.0010 0.0002
H19 2.312 4.995 6.900 -0.0028 -0.0051 0.0037
H20 3.679 -1.272 -3.618 0.0015 0.0017 0.0024
H21 0.984 -4.454 -5.426 0.0030 -0.0093 -0.0105